**Geometry, calculated (isolated molecules, Å, at the energy minimum)**

21
C9H9NO2
N -1.0400 0.0822 -1.6327
C 0.4268 1.6970 2.0729
C 0.1835 -1.9928 -1.3471
H -1.2371 2.8376 0.3007
C -0.9341 1.8503 -0.0152
O 0.9450 -2.6671 -0.6847
H 0.9669 -0.8017 0.9052
C -0.0678 1.1057 0.7836
H 1.5994 1.4343 3.8199
H -0.0322 -3.4627 -2.8571
H 2.2549 0.6231 2.3776
C 1.3472 0.8707 2.9281
C 0.3012 -0.1597 0.3482
O 0.0808 2.8132 2.3959
H -1.4840 -2.4504 -2.5967
C -0.2095 -0.6239 -0.8632
H 0.8680 -0.0680 3.2058
C -1.3894 1.2991 -1.2035
H -2.0639 1.8525 -1.8428
H -0.1192 -1.7768 -3.4469
C -0.3966 -2.4625 -2.6480
SMILES: CC(=O)c1ccnc(C(C)=O)c1